# Bonds broken and formed, calculated (gas phase, 298.15 K, bond dissociation enthalpies in kcal/mol, machine-learned potential, ±0.6 kcal/mol)

SCCc1cccc(Cc2ccccc2)c1 + C -> CCS + Cc1cccc(Cc2ccccc2)c1: ΔH 3.8 kcal/mol
  broken: C-C in SCCc1cccc(Cc2ccccc2)c1 72.2, C-H in C 104.7
  formed: C-C in CCS 83.7, C-H in Cc1cccc(Cc2ccccc2)c1 89.4

c1ccc(CCC2CC2)cc1 + C -> Cc1ccc(CCC2CC2)cc1 + [H][H]: ΔH 10.2 kcal/mol
  broken: C-H in c1ccc(CCC2CC2)cc1 112.8, C-H in C 104.7
  formed: C-C in Cc1ccc(CCC2CC2)cc1 103.2, H-H in [H][H] 104.1

c1ccc(Cc2cccc(CCC3CC3)c2)cc1 + C -> Cc1cccc(CCC2CC2)c1 + Cc1ccccc1: ΔH 4.2 kcal/mol
  broken: C-C in c1ccc(Cc2cccc(CCC3CC3)c2)cc1 91.9, C-H in C 104.7
  formed: C-C in Cc1cccc(CCC2CC2)c1 102.9, C-H in Cc1ccccc1 89.5